Computed conformers (gas phase, atoms numbered as in the SMILES, hydrogens last, from a machine-learned potential, ±0.4 kJ/mol):

**N#Cc1ccc(C[C@@H]2CC[C@@]3(C#N)CC[C@@H]23)cc1[N+](=O)[O-]**

| conformer | shape | ΔE (kJ/mol) |
| --- | --- | --- |
| 1 | C5-C6-C7-C8 -103°; C6-C7-C8-C9 177°; C17-C18-N19-O20 -17° | 0.0 |
| 2 | C5-C6-C7-C8 -74°; C6-C7-C8-C9 -62°; C17-C18-N19-O20 -17° | 3.4 |
| 3 | C5-C6-C7-C8 73°; C6-C7-C8-C9 -177°; C17-C18-N19-O20 163° | 4.3 |
| 4 | C5-C6-C7-C8 82°; C6-C7-C8-C9 51°; C17-C18-N19-O20 -160° | 4.3 |

**N#Cc1ccc(C[C@@H]2CC[C@]3(C#N)CC[C@@H]23)cc1[N+](=O)[O-]**

| conformer | shape | ΔE (kJ/mol) |
| --- | --- | --- |
| 1 | C5-C6-C7-C8 93°; C6-C7-C8-C9 178°; C17-C18-N19-O20 -160° | 0.0 |
| 2 | C5-C6-C7-C8 -94°; C6-C7-C8-C9 178°; C17-C18-N19-O20 161° | 4.2 |
| 3 | C5-C6-C7-C8 -75°; C6-C7-C8-C9 -64°; C17-C18-N19-O20 -13° | 5.2 |
| 4 | C5-C6-C7-C8 -72°; C6-C7-C8-C9 -62°; C17-C18-N19-O20 13° | 5.3 |